# Calculated geometry of CCN(C)COC(=O)c1c[nH]c(Cl)n1, C8H12ClN3O2 (gas phase, Å, at the energy minimum)

26
C8H12ClN3O2
H 5.2339 -0.1447 0.5742
H -1.5070 0.5527 1.9979
H -1.9420 -1.9937 0.2839
H -1.4007 -1.2853 -1.2693
H -1.2959 0.4276 -2.5428
H -2.7802 -0.6773 1.9811
C -1.5021 -1.1280 -0.2018
H -1.7656 2.1187 -2.5597
C 0.8512 -0.7871 -0.4522
H -2.4800 2.0410 -0.2314
C -2.4378 0.2429 1.5103
C 3.5677 -0.5522 1.8072
C 2.1355 -0.6421 0.2537
C 3.3292 -0.3770 -0.3617
N 4.2487 -0.3213 0.6508
H 3.5784 -0.2306 -1.3957
O -0.1532 -1.0589 0.3770
O 0.7612 -0.6673 -1.6539
Cl 4.3792 -0.5622 3.3028
H -0.8130 1.5010 -0.3372
N 2.2984 -0.7498 1.6221
C -1.8459 1.2376 -0.6074
H -3.0065 0.8717 -2.3820
C -1.9879 1.1494 -2.1152
N -2.2756 0.0218 0.0806
H -3.1902 1.0130 1.6690

Rotational constants (GHz): 1.248, 0.280, 0.248